**Geometry (computed, gas phase, Å, at the energy minimum)**

14
C5H8O
C 1.9778 -0.7496 0.7219
H -3.0428 0.6329 -0.4117
O -2.2675 1.1262 -0.1375
H 1.7875 -1.5773 0.0528
H -0.2261 -1.4963 -0.8532
C -0.5603 -0.4811 -1.0025
H 1.5065 1.1850 1.3430
C -1.2469 0.2116 0.1354
H 0.1528 1.5829 -0.7691
H 2.7756 -0.8651 1.4408
C 0.1345 0.6310 -0.2549
H -0.9130 -0.2454 -1.9948
C 1.2672 0.3759 0.6616
H -1.3452 -0.3305 1.0683

Structure: C=C[C@H]1C[C@@H]1O

17
C6H10O
C -2.0208 0.0411 1.5918
H -2.5858 0.8593 2.0128
H 2.1764 2.2364 0.1521
H 1.2648 1.0802 1.1541
H -2.0846 -0.9177 2.0891
H -0.8504 -0.0875 -2.1760
C -0.3682 -0.8960 -1.6467
H -1.2311 1.1774 0.0179
C 0.8117 -0.5215 -0.8348
C -1.2764 0.2061 0.4968
H -0.5157 -1.8212 0.3731
C 1.9004 1.1932 0.2731
H 2.8052 0.5940 0.4083
O 1.2111 0.8063 -0.9015
C -0.4848 -0.8636 -0.1295
H -0.3785 -1.8543 -2.1418
H 1.6269 -1.2322 -0.7387

Structure: C=C[C@H]1C[C@H]1OC

17
C6H10O
C -0.0410 1.5829 0.0970
H 0.7618 -1.2409 -1.9062
H 1.6325 0.1659 -0.0339
H 0.5639 2.2333 0.7094
H -1.3776 -0.1504 0.4439
H -0.7594 2.0757 -0.5392
H -0.6723 -0.2562 -3.5701
H 0.9272 -1.7435 1.6315
C 0.1599 -1.3108 2.2787
H -0.9310 1.2363 -2.5176
C 0.6241 0.3183 -0.3949
C -0.4165 0.2832 0.7048
O -0.0072 0.0674 2.0120
H -0.7762 -1.8555 2.1288
C -0.4720 0.2659 -2.6461
C 0.3176 -0.2701 -1.7143
H 0.4662 -1.4016 3.3163

Structure: C=C[C@H]1C[C@@H]1OC

19
C7H10O2
O -1.9105 -1.2158 0.5871
C 0.3467 -0.0949 1.2926
H 1.5200 -0.7603 -3.1257
C -1.8180 -0.0272 0.4427
C 1.4063 -0.5424 0.3240
H 2.0569 -2.0156 -1.8801
C 1.2719 -0.2189 -1.1057
O -0.7181 0.6829 0.7912
H 1.8566 -1.5008 0.5431
H -3.1425 1.6282 0.6191
C 1.6635 0.5829 1.3147
C 1.6362 -1.0414 -2.0897
H 1.6968 1.5803 0.9018
H -2.4819 1.3955 -0.9925
H -3.7417 0.2893 -0.3913
H 2.3226 0.3990 2.1485
H 0.0588 -0.7675 2.0851
C -2.8725 0.8767 -0.1197
H 0.8489 0.7499 -1.3452

Structure: C=C[C@H]1C[C@H]1OC(C)=O

19
C7H10O2
C -0.0929 1.3522 -1.6320
O 0.1580 0.3586 -2.2599
H 0.8270 -2.5179 2.4654
H -1.5766 2.8705 -1.7641
C -0.0693 -2.2073 0.5793
O 0.0599 1.4434 -0.2905
H -0.4370 0.8815 2.1883
C 0.5652 -2.9308 1.5009
C -0.4447 -0.7838 0.7249
H -0.3224 -2.6600 -0.3725
H -1.4671 -0.5386 0.4680
H 0.8333 -3.9599 1.3130
H 0.0723 3.4526 -1.9274
C -0.6037 2.6436 -2.1953
C 0.1899 0.1139 1.7616
H 1.5094 -0.0516 -0.0327
H 0.9394 -0.2957 2.4203
H -0.6833 2.5605 -3.2729
C 0.5426 0.2688 0.3255

Structure: C=C[C@H]1C[C@@H]1OC(C)=O